Electron affinities of radicals, computed (gas phase, 298.15 K, machine-learned potential, ±2 kJ/mol):

radical,anion,electron affinity (kJ/mol)
CON1CCC([NH])CC1,CON1CCC([NH-])CC1,95.9
CC(C)CC=N[CH]C#N,CC(C)CC=N[CH-]C#N,170.7
CN(C)CC=CC([O])=O,CN(C)CC=CC(=O)[O-],331.4